# Conformers (computed, isolated molecules, atoms numbered as in the SMILES, hydrogens last, ±0.004 eV)

## C[S@@](=O)/C=C\OC[SiH3]

conformer  shape                                                 relative energy (eV)
1          C1-S2-C4-C5 83°; C4-C5-O6-C7 164°; C5-O6-C7-Si8 179°  0.000
2          C1-S2-C4-C5 163°; C4-C5-O6-C7 4°; C5-O6-C7-Si8 171°   0.028
3          C1-S2-C4-C5 81°; C4-C5-O6-C7 158°; C5-O6-C7-Si8 -84°  0.033

## C[S@@](=O)/C=C\OCc1ccc(Cl)cc1

conformer  shape                                                                   relative energy (eV)
1          C1-S2-C4-C5 85°; C4-C5-O6-C7 153°; C5-O6-C7-C8 -65°; O6-C7-C8-C9 -39°   0.000
2          C1-S2-C4-C5 132°; C4-C5-O6-C7 152°; C5-O6-C7-C8 -67°; O6-C7-C8-C9 149°  0.009
3          C1-S2-C4-C5 84°; C4-C5-O6-C7 170°; C5-O6-C7-C8 67°; O6-C7-C8-C9 50°     0.028
4          C1-S2-C4-C5 82°; C4-C5-O6-C7 -178°; C5-O6-C7-C8 72°; O6-C7-C8-C9 54°    0.030
5          C1-S2-C4-C5 82°; C4-C5-O6-C7 163°; C5-O6-C7-C8 -179°; O6-C7-C8-C9 59°   0.045

## C[S@@](=O)/C=C/OCc1ccc(N)cc1

conformer  shape                                                                                            relative energy (eV)
1          C1-S2-C4-C5 -115°; C4-C5-O6-C7 0°; C5-O6-C7-C8 -69°; O6-C7-C8-C9 145°; C10-C11-N12-H24 157°      0.000
2          C1-S2-C4-C5 127°; C4-C5-O6-C7 -1°; C5-O6-C7-C8 71°; O6-C7-C8-C9 -140°; C10-C11-N12-H24 -157°     0.003
3          C1-S2-C4-C5 127°; C4-C5-O6-C7 -1°; C5-O6-C7-C8 71°; O6-C7-C8-C9 40°; C10-C11-N12-H24 -27°        0.005
4          C1-S2-C4-C5 -116°; C4-C5-O6-C7 -176°; C5-O6-C7-C8 69°; O6-C7-C8-C9 72°; C10-C11-N12-H24 -157°    0.049
5          C1-S2-C4-C5 -115°; C4-C5-O6-C7 -171°; C5-O6-C7-C8 69°; O6-C7-C8-C9 -107°; C10-C11-N12-H24 -157°  0.052

## C[S@@](=O)/C=C/OCc1ccc([N+](=O)[O-])cc1

conformer  shape                                                                                         relative energy (eV)
1          C1-S2-C4-C5 -118°; C4-C5-O6-C7 -3°; C5-O6-C7-C8 74°; O6-C7-C8-C9 -154°; C10-C11-N12-O13 1°    0.000
2          C1-S2-C4-C5 129°; C4-C5-O6-C7 -3°; C5-O6-C7-C8 73°; O6-C7-C8-C9 32°; C10-C11-N12-O13 -179°    0.005
3          C1-S2-C4-C5 -117°; C4-C5-O6-C7 0°; C5-O6-C7-C8 180°; O6-C7-C8-C9 154°; C10-C11-N12-O13 180°   0.011
4          C1-S2-C4-C5 -118°; C4-C5-O6-C7 0°; C5-O6-C7-C8 178°; O6-C7-C8-C9 -43°; C10-C11-N12-O13 179°   0.015
5          C1-S2-C4-C5 -117°; C4-C5-O6-C7 -172°; C5-O6-C7-C8 71°; O6-C7-C8-C9 59°; C10-C11-N12-O13 180°  0.051

## C[S@@](=O)/C=C\OCc1ccc([N+](=O)[O-])cc1

conformer  shape                                                                                         relative energy (eV)
1          C1-S2-C4-C5 178°; C4-C5-O6-C7 156°; C5-O6-C7-C8 -73°; O6-C7-C8-C9 -22°; C10-C11-N12-O13 1°    0.000
2          C1-S2-C4-C5 -180°; C4-C5-O6-C7 156°; C5-O6-C7-C8 -70°; O6-C7-C8-C9 -24°; C10-C11-N12-O13 1°   0.000
3          C1-S2-C4-C5 84°; C4-C5-O6-C7 155°; C5-O6-C7-C8 -71°; O6-C7-C8-C9 155°; C10-C11-N12-O13 0°     0.034
4          C1-S2-C4-C5 87°; C4-C5-O6-C7 153°; C5-O6-C7-C8 -72°; O6-C7-C8-C9 155°; C10-C11-N12-O13 -179°  0.034

## C[S@@](=O)/C=C/OCc1cccs1

conformer  shape                                                                   relative energy (eV)
1          C1-S2-C4-C5 126°; C4-C5-O6-C7 -1°; C5-O6-C7-C8 71°; O6-C7-C8-C9 -135°   0.000
2          C1-S2-C4-C5 -116°; C4-C5-O6-C7 -1°; C5-O6-C7-C8 -72°; O6-C7-C8-C9 -36°  0.011
3          C1-S2-C4-C5 -118°; C4-C5-O6-C7 -3°; C5-O6-C7-C8 74°; O6-C7-C8-C9 35°    0.024
4          C1-S2-C4-C5 128°; C4-C5-O6-C7 -1°; C5-O6-C7-C8 73°; O6-C7-C8-C9 36°     0.025